Enthalpies of isomers of C11H10OS, calculated (isolated molecules, 298.15 K, from a machine-learned potential, ±0.2 kcal/mol)

isomer,ΔH relative to the lowest isomer listed (kcal/mol)
C=C/C=C(\C(=O)S)c1ccccc1,1.8
C=C/C=C(/C(=O)S)c1ccccc1,0.0